Calculated bond strengths (gas phase, 298.15 K, some bonds left out, from a machine-learned potential, ±0.4 kcal/mol):

OC(Cl)C1CC1

| bond | radicals formed | bond dissociation enthalpy (kcal/mol) |
| --- | --- | --- |
| C-Cl | O[CH]C1CC1 + [Cl] | 82.8 |
| C-H | O[C](Cl)C1CC1 + [H] | 93.5 |
| C-O | [OH] + Cl[CH]C1CC1 | 93.8 |
| C-C | O[CH]Cl + [CH]1CC1 | 97.1 |
| C-H | OC(Cl)[C]1CC1 + [H] | 106.0 |
| O-H | [O]C(Cl)C1CC1 + [H] | 106.7 |
| C-H | OC(Cl)C1[CH]C1 + [H] | 109.1 |

OC(Cl)C1CCC1

| bond | radicals formed | bond dissociation enthalpy (kcal/mol) |
| --- | --- | --- |
| C-Cl | O[CH]C1CCC1 + [Cl] | 84.1 |
| C-C | O[CH]Cl + [CH]1CCC1 | 89.8 |
| C-H | O[C](Cl)C1CCC1 + [H] | 94.5 |
| C-O | [OH] + Cl[CH]C1CCC1 | 95.3 |
| C-H | OC(Cl)[C]1CCC1 + [H] | 98.1 |
| C-H | OC(Cl)C1C[CH]C1 + [H] | 100.1 |
| C-H | OC(Cl)C1[CH]CC1 + [H] | 100.4 |
| O-H | [O]C(Cl)C1CCC1 + [H] | 105.4 |

OC(Cl)C1CO1

| bond | radicals formed | bond dissociation enthalpy (kcal/mol) |
| --- | --- | --- |
| C-Cl | O[CH]C1CO1 + [Cl] | 80.4 |
| C-C | O[CH]Cl + [CH]1CO1 | 94.3 |
| C-H | O[C](Cl)C1CO1 + [H] | 95.1 |
| C-O | [OH] + Cl[CH]C1CO1 | 95.8 |
| C-H | OC(Cl)[C]1CO1 + [H] | 104.3 |
| C-H | OC(Cl)C1[CH]O1 + [H] | 105.2 |
| O-H | [O]C(Cl)C1CO1 + [H] | 108.5 |

OC(Cl)OC(F)(F)F

| bond | radicals formed | bond dissociation enthalpy (kcal/mol) |
| --- | --- | --- |
| C-Cl | O[CH]OC(F)(F)F + [Cl] | 82.3 |
| C-O | O[CH]Cl + [O]C(F)(F)F | 96.4 |
| C-H | O[C](Cl)OC(F)(F)F + [H] | 98.5 |
| C-O | [OH] + FC(F)(F)O[CH]Cl | 100.4 |
| O-H | [O]C(Cl)OC(F)(F)F + [H] | 111.2 |
| C-F | OC(Cl)O[C](F)F + [F] | 126.6 |

OC(Cl)Oc1ccccc1

| bond | radicals formed | bond dissociation enthalpy (kcal/mol) |
| --- | --- | --- |
| C-O | O[CH]Cl + [O]c1ccccc1 | 68.8 |
| C-Cl | O[CH]Oc1ccccc1 + [Cl] | 83.5 |
| C-H | O[C](Cl)Oc1ccccc1 + [H] | 96.7 |
| C-O | [OH] + Cl[CH]Oc1ccccc1 | 99.1 |
| O-H | [O]C(Cl)Oc1ccccc1 + [H] | 110.5 |
| C-H | OC(Cl)Oc1[c]cccc1 + [H] | 112.8 |
| C-H | OC(Cl)Oc1c[c]ccc1 + [H] | 112.8 |
| C-H | OC(Cl)Oc1cc[c]cc1 + [H] | 113.8 |

OC(Cl)c1ccc(Cl)cc1

| bond | radicals formed | bond dissociation enthalpy (kcal/mol) |
| --- | --- | --- |
| C-Cl | O[CH]c1ccc(Cl)cc1 + [Cl] | 70.5 |
| C-O | [OH] + Cl[CH]c1ccc(Cl)cc1 | 83.7 |
| C-H | O[C](Cl)c1ccc(Cl)cc1 + [H] | 85.1 |
| C-Cl | OC(Cl)c1cc[c]cc1 + [Cl] | 97.0 |
| C-C | O[CH]Cl + Clc1cc[c]cc1 | 99.6 |
| O-H | [O]C(Cl)c1ccc(Cl)cc1 + [H] | 107.0 |
| C-H | OC(Cl)c1[c]cc(Cl)cc1 + [H] | 113.4 |
| C-H | OC(Cl)c1c[c]c(Cl)cc1 + [H] | 114.6 |